Computed proton affinities (gas phase, 298.15 K, ±0.5 kcal/mol)

O=CC1CCCC(C(F)(F)F)N1:

ion formed: atom | proton affinity (kcal/mol)
O=CC1CCCC(C(F)(F)F)[NH2+]1: N | 215.8

O=CC1CCCC(C2CC2)N1:

O=CC1CCCC(C2CC2)[NH2+]1: N | 228.9

O=CC1CCCC(C=O)N1:

O=CC1CCCC(C=O)[NH2+]1: N | 222.9